Computed conformers (gas phase, atoms numbered as in the SMILES, hydrogens last, ±0.4 kJ/mol):

COC(=O)[C@@H]1CCC[C@H](Cl)O1

conformer,shape,energy above the lowest (kJ/mol)
1,C1-O2-C3-O4 -1°; O2-C3-C5-C6 94°; C3 on C5 equatorial; Cl10 on C9 equatorial,0.0
2,C1-O2-C3-O4 2°; O2-C3-C5-C6 168°; C3 on C5 equatorial; Cl10 on C9 equatorial,0.4
3,C1-O2-C3-O4 3°; O2-C3-C5-C6 157°,8.3
4,C1-O2-C3-O4 -1°; O2-C3-C5-C6 89°,8.7
5,C1-O2-C3-O4 -2°; O2-C3-C5-C6 -77°,10.2

O=C(CO)OCB(O)O

conformer,shape,energy above the lowest (kJ/mol)
1,O1-C2-C3-O4 1°; C2-C3-O4-H12 0°; O1-C2-O5-C6 0°; C2-O5-C6-B7 179°; O5-C6-B7-O8 -179°; hydrogen bond O4-H···O1 2.08 Å,0.0
2,O1-C2-C3-O4 -5°; C2-C3-O4-H12 6°; O1-C2-O5-C6 -4°; C2-O5-C6-B7 73°; O5-C6-B7-O8 -165°; hydrogen bond O4-H···O1 2.09 Å,4.7
3,O1-C2-C3-O4 4°; C2-C3-O4-H12 -7°; O1-C2-O5-C6 2°; C2-O5-C6-B7 56°; O5-C6-B7-O8 -151°; hydrogen bond O4-H···O1 2.09 Å,6.6

16
O=C(CO)OCB(O)O conformer 1, 0.0 kJ/mol
O -1.45 1.45 -0.70
C -0.96 0.91 0.26
C -1.36 1.23 1.68
O -2.37 2.20 1.70
O -0.01 -0.03 0.20
C 0.44 -0.38 -1.13
B 1.58 -1.47 -0.98
O 2.16 -1.93 -2.11
O 1.98 -1.93 0.24
H -0.48 1.57 2.22
H -1.71 0.30 2.16
H -2.54 2.43 0.78
H 0.79 0.51 -1.64
H -0.40 -0.76 -1.70
H 2.84 -2.58 -1.94
H 1.49 -1.52 0.95

16
O=C(CO)OCB(O)O conformer 2, 4.7 kJ/mol
O -0.67 1.05 0.80
C 0.46 0.83 0.43
C 1.47 1.92 0.17
O 0.88 3.18 0.31
O 0.95 -0.39 0.21
C 0.04 -1.48 0.53
B -1.14 -1.61 -0.52
O -2.20 -2.37 -0.16
O -1.10 -1.05 -1.75
H 1.88 1.79 -0.83
H 2.29 1.78 0.88
H -0.02 3.03 0.63
H 0.67 -2.36 0.52
H -0.35 -1.34 1.54
H -2.86 -2.44 -0.86
H -0.30 -0.54 -1.91

16
O=C(CO)OCB(O)O conformer 3, 6.6 kJ/mol
O 0.49 -0.45 -1.13
C -0.38 0.35 -0.86
C -0.69 1.54 -1.73
O 0.08 1.52 -2.90
O -1.14 0.29 0.22
C -0.82 -0.81 1.09
B 0.71 -0.80 1.54
O 1.39 -1.94 1.84
O 1.31 0.40 1.71
H -0.49 2.44 -1.15
H -1.75 1.53 -1.97
H 0.70 0.79 -2.80
H -1.47 -0.68 1.95
H -1.09 -1.74 0.59
H 0.93 -2.75 1.62
H 2.23 0.31 1.98

O/N=C/[C@@H]1CNC[C@H]2NCC[C@@H]3CCO[C@]312

conformer,shape,energy above the lowest (kJ/mol)
1,H17-O1-N2-C3 180°; N2-C3-C4-C5 -113°; C3 on C4 axial; N9 on C8 equatorial; O15 on C16 equatorial; C12 on C16 axial; C7 on C8 axial; C13 on C12 equatorial; O15 on C16 axial; C4 on C16 equatorial,0.0
2,H17-O1-N2-C3 -179°; N2-C3-C4-C5 -118°,10.9
3,H17-O1-N2-C3 -178°; N2-C3-C4-C5 -124°,17.5